Computed bond dissociation enthalpies of CN=C(Cc1ccc(C#N)cc1)C1CCC1 (gas phase, 298.15 K, machine-learned potential, ±0.03 eV)

{"bond": "C-N", "radicals_formed": "[CH3] + [N]=C(Cc1ccc(C#N)cc1)C1CCC1", "bond_dissociation_enthalpy_ev": 3.100}
{"bond": "C-C", "radicals_formed": "CN=[C]C1CCC1 + [CH2]c1ccc(C#N)cc1", "bond_dissociation_enthalpy_ev": 3.174}
{"bond": "C-H", "radicals_formed": "CN=C([CH]c1ccc(C#N)cc1)C1CCC1 + [H]", "bond_dissociation_enthalpy_ev": 3.583}
{"bond": "C-H", "radicals_formed": "CN=C(Cc1ccc(C#N)cc1)[C]1CCC1 + [H]", "bond_dissociation_enthalpy_ev": 3.776}
{"bond": "C-H", "radicals_formed": "[CH2]N=C(Cc1ccc(C#N)cc1)C1CCC1 + [H]", "bond_dissociation_enthalpy_ev": 3.796}
{"bond": "C-C", "radicals_formed": "CN=[C]Cc1ccc(C#N)cc1 + [CH]1CCC1", "bond_dissociation_enthalpy_ev": 3.814}
{"bond": "C-C", "radicals_formed": "[CH2]C(=NC)C1CCC1 + N#Cc1cc[c]cc1", "bond_dissociation_enthalpy_ev": 4.055}
{"bond": "C-H", "radicals_formed": "CN=C(Cc1ccc(C#N)cc1)C1C[CH]C1 + [H]", "bond_dissociation_enthalpy_ev": 4.342}
{"bond": "C-H", "radicals_formed": "CN=C(Cc1ccc(C#N)cc1)C1[CH]CC1 + [H]", "bond_dissociation_enthalpy_ev": 4.360}
{"bond": "C-H", "radicals_formed": "CN=C(Cc1[c]cc(C#N)cc1)C1CCC1 + [H]", "bond_dissociation_enthalpy_ev": 4.909}
{"bond": "C-H", "radicals_formed": "CN=C(Cc1c[c]c(C#N)cc1)C1CCC1 + [H]", "bond_dissociation_enthalpy_ev": 4.953}
{"bond": "C-C", "radicals_formed": "CN=C(Cc1cc[c]cc1)C1CCC1 + [C]#N", "bond_dissociation_enthalpy_ev": 5.816}